## Calculated geometry (gas phase, Å, at the energy minimum)

### O=C(Oc1c(CCO)ccc2c1C[C@H]([N+](=O)[O-])C2)[C@@]1(S)CCNC1, C16H20N2O5S

Rotational constants (GHz): 0.311, 0.163, 0.118

44
O=C(Oc1c(CCO)ccc2c1C[C@H]([N+](=O)[O-])C2)[C@@]1(S)CCNC1 C16H20N2O5S
H 1.0785 -2.2245 -0.9801
C -1.4564 2.2388 -0.0782
O -3.1271 5.2103 -1.2279
C 0.8838 -3.3822 2.5007
H 3.5440 -2.2961 -0.9936
C -0.5921 1.4718 -1.0389
N 1.5837 -2.0957 2.4420
H 0.2704 2.0506 -4.2755
C 0.9058 0.3742 -3.0886
H 1.4935 -0.0609 -3.8867
C -1.0130 -0.8168 0.9217
C -0.5318 2.1044 -2.2788
N -2.7387 4.3879 -0.4125
H 2.4734 -1.2543 0.8334
H -2.4529 1.7983 -0.0204
H 2.3995 -2.0876 3.0417
H -3.0544 -1.4780 2.4693
H -0.9258 4.1943 -2.7919
H -1.2525 -3.7049 2.1107
H -0.6901 4.2387 -0.4096
C 0.5855 -1.1328 2.9107
O -3.2504 4.1791 0.6758
H 0.4291 -1.2043 3.9937
C -1.3710 3.3554 -2.2642
O 0.1290 -0.3195 0.4081
H -2.3545 3.1726 -2.7020
C 3.0274 -1.3304 -1.0353
H 0.6962 -3.7005 3.5331
C 1.6379 -1.5530 -1.6343
H -0.3131 -3.1371 0.7279
S -2.0791 -1.3634 3.3792
C 0.0995 0.2905 -0.8450
H 3.6034 -0.6748 -1.6888
C -1.5079 3.6089 -0.7600
C -0.4342 -3.0580 1.8087
H 1.4504 -4.1593 1.9923
H 1.7595 -2.0651 -2.5909
C 0.8646 -0.2838 -1.8574
C -0.7138 -1.5747 2.2038
H -1.0603 2.2858 0.9338
O 3.0049 -0.7113 0.2281
H 0.8713 -0.1146 2.6629
C 0.2164 1.5622 -3.3123
O -2.0889 -0.7404 0.3955

### O=C(Oc1c(CNc2ccco2)c[nH]c1Cl)c1cccnn1, C14H11ClN4O3

Rotational constants (GHz): 0.373, 0.159, 0.121

33
O=C(Oc1c(CNc2ccco2)c[nH]c1Cl)c1cccnn1 C14H11ClN4O3
H -3.9445 3.8961 -2.6021
C -2.1338 4.1885 -1.4516
C 4.9849 -2.7207 1.5244
C -0.7665 -0.1775 -1.5370
H -2.9643 1.3492 -2.8667
H -3.9900 -1.0186 1.6673
O -1.0863 3.3699 -1.1052
C 3.7582 -0.7201 1.2735
C -2.5210 2.1661 -2.3272
H -1.3654 -0.3015 -2.4376
N 2.7084 -2.8874 1.2750
C 1.3031 -0.9297 1.0102
C -0.9667 -1.3364 0.7873
O 0.3155 -1.8308 0.9329
C 4.9791 -1.3301 1.4454
H 0.1889 1.4017 -0.6255
N 3.8893 -3.4747 1.4417
C -3.0297 3.5044 -2.1942
H -2.0757 5.1962 -1.0883
H -3.6195 0.0256 -0.5994
H 5.9037 -3.2734 1.6601
N -0.3476 1.2184 -1.4632
C -1.3383 2.1576 -1.6500
C -2.8492 -0.4690 -0.0371
O 1.1575 0.2639 0.9338
H 3.6303 0.3490 1.1987
H 5.8978 -0.7674 1.5166
H 0.1269 -0.7856 -1.6731
N -3.1043 -1.0044 1.1982
C -1.5190 -0.6576 -0.3336
Cl -1.9111 -2.3032 3.2233
C 2.6472 -1.5603 1.1954
C -1.9578 -1.5384 1.7080

### O=C(Oc1c(OC(F)(F)F)ccc2ccccc12)c1nnns1, C13H6F3N3O3S

Rotational constants (GHz): 0.308, 0.191, 0.132

29
O=C(Oc1c(OC(F)(F)F)ccc2ccccc12)c1nnns1 C13H6F3N3O3S
C -3.1768 0.0197 1.8274
C 2.4744 1.7718 -1.7827
F 2.8767 -3.0818 -1.5213
N 4.2649 3.0819 -2.6190
C -0.0137 -1.5482 -0.4576
S 2.9798 2.2802 -3.3157
C 1.9407 -2.7953 -0.6390
C -2.1213 -0.5229 1.0547
H -4.0241 -0.6096 2.0648
C -1.1182 -2.3668 -0.1604
F 2.4984 -2.1796 0.3980
O 0.4967 0.6985 -2.4839
C 1.2554 0.9453 -1.5905
N 4.2653 2.9525 -1.3412
O 1.0196 -2.0217 -1.2606
N 3.2575 2.2086 -0.8296
H -1.1303 -3.3808 -0.5297
C -3.1266 1.3169 2.2660
H -1.9862 3.1521 2.3124
H -0.1212 2.2593 0.9781
C -2.1492 -1.8588 0.5841
H -3.9368 1.7200 2.8564
H -3.0040 -2.4784 0.8180
C -0.9775 1.6420 1.2075
C -1.0129 0.3055 0.7418
F 1.4196 -3.9363 -0.1875
C 0.0305 -0.2499 -0.0318
O 1.1362 0.5428 -0.3133
C -2.0167 2.1331 1.9545

### O=C(Oc1c2c(nc3cnsc13)CC2)c1ccn[nH]1, C12H8N4O2S

Rotational constants (GHz): 0.613, 0.230, 0.172

27
O=C(Oc1c2c(nc3cnsc13)CC2)c1ccn[nH]1 C12H8N4O2S
C 0.6445 -3.5826 -2.4295
N -3.5645 3.1740 1.9953
H -3.2069 1.6633 -0.9238
C 1.1207 -2.5158 -1.6016
S -1.3955 -2.3065 -1.9505
N 2.4106 -2.3217 -1.2228
C -3.1338 2.0401 0.0797
H -1.9551 2.4244 2.9952
C 0.2319 -0.5586 -0.4239
H -4.8625 3.4318 0.3825
O -0.2279 0.7449 1.9276
C -3.9773 2.9415 0.7468
C 2.5241 0.4900 0.7241
H 4.1278 -1.0635 1.0378
H 2.3577 0.5107 1.7974
H 2.6333 1.5070 0.3534
C 1.5275 -0.3609 -0.0338
C -2.1636 1.7321 1.0135
N -2.4675 2.4324 2.1307
N -0.6362 -3.5916 -2.6860
H 1.2782 -4.3561 -2.8388
C 3.6374 -0.5108 0.2397
H 4.3873 -0.0808 -0.4204
C -0.9847 0.8739 1.0032
C 2.5280 -1.2610 -0.4657
O -0.8717 0.2311 -0.1896
C 0.0384 -1.6878 -1.2403